Conformers, calculated (isolated molecules, atoms numbered as in the SMILES, hydrogens last, ±0.1 kcal/mol)

**Nc1ccc(/C=C/C=N\Cc2ccccc2)cc1**

| conformer | shape | relative energy (kcal/mol) |
| --- | --- | --- |
| 1 | H19-N1-C2-C3 -158°; C4-C5-C6-C7 -7°; C6-C7-C8-N9 179°; C8-N9-C10-C11 75°; N9-C10-C11-C12 36° | 0.00 |
| 2 | H19-N1-C2-C3 -25°; C4-C5-C6-C7 173°; C6-C7-C8-N9 -180°; C8-N9-C10-C11 74°; N9-C10-C11-C12 38° | 0.03 |
| 3 | H19-N1-C2-C3 -25°; C4-C5-C6-C7 170°; C6-C7-C8-N9 179°; C8-N9-C10-C11 75°; N9-C10-C11-C12 -141° | 0.04 |
| 4 | H19-N1-C2-C3 -157°; C4-C5-C6-C7 10°; C6-C7-C8-N9 -179°; C8-N9-C10-C11 81°; N9-C10-C11-C12 -151° | 0.28 |

**Nc1ccc(/C=C\C=N/Cc2ccccc2)cc1**

| conformer | shape | relative energy (kcal/mol) |
| --- | --- | --- |
| 1 | H19-N1-C2-C3 29°; C4-C5-C6-C7 -29°; C6-C7-C8-N9 -61°; C8-N9-C10-C11 121°; N9-C10-C11-C12 29° | 0.00 |
| 2 | H19-N1-C2-C3 -158°; C4-C5-C6-C7 148°; C6-C7-C8-N9 166°; C8-N9-C10-C11 85°; N9-C10-C11-C12 27° | 0.37 |
| 3 | H19-N1-C2-C3 25°; C4-C5-C6-C7 147°; C6-C7-C8-N9 167°; C8-N9-C10-C11 85°; N9-C10-C11-C12 -157° | 0.40 |
| 4 | H19-N1-C2-C3 26°; C4-C5-C6-C7 149°; C6-C7-C8-N9 163°; C8-N9-C10-C11 -169°; N9-C10-C11-C12 147° | 0.49 |
| 5 | H19-N1-C2-C3 -27°; C4-C5-C6-C7 145°; C6-C7-C8-N9 167°; C8-N9-C10-C11 -72°; N9-C10-C11-C12 -23° | 0.91 |

**Nc1ccc(/C=C\C=N\Cc2ccccc2)cc1**

| conformer | shape | relative energy (kcal/mol) |
| --- | --- | --- |
| 1 | H19-N1-C2-C3 -26°; C4-C5-C6-C7 144°; C6-C7-C8-N9 173°; C8-N9-C10-C11 123°; N9-C10-C11-C12 -177° | 0.00 |
| 2 | H19-N1-C2-C3 26°; C4-C5-C6-C7 143°; C6-C7-C8-N9 171°; C8-N9-C10-C11 112°; N9-C10-C11-C12 76° | 0.02 |
| 3 | H19-N1-C2-C3 -157°; C4-C5-C6-C7 145°; C6-C7-C8-N9 170°; C8-N9-C10-C11 114°; N9-C10-C11-C12 65° | 0.03 |
| 4 | H19-N1-C2-C3 27°; C4-C5-C6-C7 -39°; C6-C7-C8-N9 173°; C8-N9-C10-C11 115°; N9-C10-C11-C12 83° | 0.12 |
| 5 | H19-N1-C2-C3 -157°; C4-C5-C6-C7 145°; C6-C7-C8-N9 166°; C8-N9-C10-C11 101°; N9-C10-C11-C12 74° | 0.17 |

**c1ccc(Oc2ncccc2C2CCC2)cc1**

| conformer | shape | relative energy (kcal/mol) |
| --- | --- | --- |
| 1 | C3-C4-O5-C6 62°; C4-O5-C6-N7 12°; C10-C11-C12-C13 -115° | 0.00 |
| 2 | C3-C4-O5-C6 106°; C4-O5-C6-N7 0°; C10-C11-C12-C13 -114° | 0.01 |
| 3 | C3-C4-O5-C6 -79°; C4-O5-C6-N7 -6°; C10-C11-C12-C13 126° | 0.76 |
| 4 | C3-C4-O5-C6 126°; C4-O5-C6-N7 -16°; C10-C11-C12-C13 125° | 0.81 |
| 5 | C3-C4-O5-C6 -120°; C4-O5-C6-N7 11°; C10-C11-C12-C13 49° | 1.00 |

**O=S(=O)(c1ccccc1)[C@@H]1CC[C@H]2CCCCC[C@@H]2C1**

| conformer | shape | relative energy (kcal/mol) |
| --- | --- | --- |
| 1 | O1-S2-C4-C5 -24°; O1-S2-C10-C11 178°; S2 on C10 equatorial; C14 on C13 equatorial; C18 on C19 equatorial | 0.00 |
| 2 | O1-S2-C4-C5 -34°; O1-S2-C10-C11 -62°; S2 on C10 equatorial; C14 on C13 equatorial; C18 on C19 equatorial | 0.04 |
| 3 | O1-S2-C4-C5 -17°; O1-S2-C10-C11 50°; S2 on C10 equatorial; C14 on C13 equatorial; C18 on C19 equatorial | 0.14 |
| 4 | O1-S2-C4-C5 -156°; O1-S2-C10-C11 -49°; S2 on C10 equatorial; C14 on C13 equatorial; C18 on C19 equatorial | 0.19 |
| 5 | O1-S2-C4-C5 32°; O1-S2-C10-C11 -178°; S2 on C10 equatorial; C14 on C13 equatorial; C18 on C19 equatorial | 0.30 |

**O=S(=O)(c1ccccc1)[C@@H]1CC[C@H]2CCCCC[C@H]2C1**

| conformer | shape | relative energy (kcal/mol) |
| --- | --- | --- |
| 1 | O1-S2-C4-C5 146°; O1-S2-C10-C11 -62°; S2 on C10 equatorial; C14 on C13 equatorial; C18 on C19 axial | 0.00 |
| 2 | O1-S2-C4-C5 156°; O1-S2-C10-C11 178°; S2 on C10 equatorial; C14 on C13 equatorial; C18 on C19 axial | 0.04 |
| 3 | O1-S2-C4-C5 166°; O1-S2-C10-C11 52°; S2 on C10 equatorial; C14 on C13 equatorial; C18 on C19 axial | 0.08 |
| 4 | O1-S2-C4-C5 -36°; O1-S2-C10-C11 -61°; S2 on C10 equatorial; C14 on C13 equatorial; C18 on C19 axial | 1.62 |
| 5 | O1-S2-C4-C5 166°; O1-S2-C10-C11 54°; S2 on C10 equatorial; C14 on C13 equatorial; C18 on C19 axial | 1.67 |